Effects of one substituent, computed (isolated molecules, 298.15 K, ±3 kJ/mol)

**Bond dissociation enthalpy**

substituent      molecule                            product                                     bond dissociation enthalpy (kJ/mol)
methyl           Cc1cccc(C(=O)NCC2CC2)c1             Cc1cc[c]c(C(=O)NCC2CC2)c1 + [H]             464
cyano            N#Cc1cccc(C(=O)NCC2CC2)c1           N#Cc1cc[c]c(C(=O)NCC2CC2)c1 + [H]           467
ethyl            CCc1cccc(C(=O)NCC2CC2)c1            CCc1cc[c]c(C(=O)NCC2CC2)c1 + [H]            465
amino            Nc1cccc(C(=O)NCC2CC2)c1             Nc1cc[c]c(C(=O)NCC2CC2)c1 + [H]             467
ethynyl          C#Cc1cccc(C(=O)NCC2CC2)c1           C#Cc1cc[c]c(C(=O)NCC2CC2)c1 + [H]           465
trifluoromethyl  O=C(NCC1CC1)c1cccc(C(F)(F)F)c1      O=C(NCC1CC1)c1[c]ccc(C(F)(F)F)c1 + [H]      467
vinyl            C=Cc1cccc(C(=O)NCC2CC2)c1           C=Cc1cc[c]c(C(=O)NCC2CC2)c1 + [H]           464
formyl           O=Cc1cccc(C(=O)NCC2CC2)c1           O=Cc1cc[c]c(C(=O)NCC2CC2)c1 + [H]           465
mercapto         O=C(NCC1CC1)c1cccc(S)c1             O=C(NCC1CC1)c1[c]ccc(S)c1 + [H]             466
tert-butyl       CC(C)(C)c1cccc(C(=O)NCC2CC2)c1      CC(C)(C)c1cc[c]c(C(=O)NCC2CC2)c1 + [H]      464
aminomethyl      NCc1cccc(C(=O)NCC2CC2)c1            NCc1cc[c]c(C(=O)NCC2CC2)c1 + [H]            464
fluoro           O=C(NCC1CC1)c1cccc(F)c1             O=C(NCC1CC1)c1[c]ccc(F)c1 + [H]             467
acetoxy          CC(=O)Oc1cccc(C(=O)NCC2CC2)c1       CC(=O)Oc1cc[c]c(C(=O)NCC2CC2)c1 + [H]       468
methoxy          COc1cccc(C(=O)NCC2CC2)c1            COc1cc[c]c(C(=O)NCC2CC2)c1 + [H]            467
acetyl           CC(=O)c1cccc(C(=O)NCC2CC2)c1        CC(=O)c1cc[c]c(C(=O)NCC2CC2)c1 + [H]        464
nitro            O=C(NCC1CC1)c1cccc([N+](=O)[O-])c1  O=C(NCC1CC1)c1[c]ccc([N+](=O)[O-])c1 + [H]  470
methoxycarbonyl  COC(=O)c1cccc(C(=O)NCC2CC2)c1       COC(=O)c1cc[c]c(C(=O)NCC2CC2)c1 + [H]       470
cyclopropyl      O=C(NCC1CC1)c1cccc(C2CC2)c1         O=C(NCC1CC1)c1[c]ccc(C2CC2)c1 + [H]         464
isopropyl        CC(C)c1cccc(C(=O)NCC2CC2)c1         CC(C)c1cc[c]c(C(=O)NCC2CC2)c1 + [H]         464
methylthio       CSc1cccc(C(=O)NCC2CC2)c1            CSc1cc[c]c(C(=O)NCC2CC2)c1 + [H]            466
hydroxy          O=C(NCC1CC1)c1cccc(O)c1             O=C(NCC1CC1)c1[c]ccc(O)c1 + [H]             468
chloro           O=C(NCC1CC1)c1cccc(Cl)c1            O=C(NCC1CC1)c1[c]ccc(Cl)c1 + [H]            467
methylsulfonyl   CS(=O)(=O)c1cccc(C(=O)NCC2CC2)c1    CS(=O)(=O)c1cc[c]c(C(=O)NCC2CC2)c1 + [H]    469
bromo            O=C(NCC1CC1)c1cccc(Br)c1            O=C(NCC1CC1)c1[c]ccc(Br)c1 + [H]            467
carboxy          O=C(O)c1cccc(C(=O)NCC2CC2)c1        O=C(NCC1CC1)c1[c]ccc(C(=O)O)c1 + [H]        467
dimethylamino    CN(C)c1cccc(C(=O)NCC2CC2)c1         CN(C)c1cc[c]c(C(=O)NCC2CC2)c1 + [H]         467
carbamoyl        NC(=O)c1cccc(C(=O)NCC2CC2)c1        NC(=O)c1cc[c]c(C(=O)NCC2CC2)c1 + [H]        464
hydroxymethyl    O=C(NCC1CC1)c1cccc(CO)c1            O=C(NCC1CC1)c1[c]ccc(CO)c1 + [H]            464
H                O=C(NCC1CC1)c1ccccc1                O=C(NCC1CC1)c1[c]cccc1 + [H]                463
acetamido        CC(=O)Nc1cccc(C(=O)NCC2CC2)c1       CC(=O)Nc1cc[c]c(C(=O)NCC2CC2)c1 + [H]       466

**Proton affinity**

substituent  molecule                     product                          proton affinity (kJ/mol)
isopropenyl  C=C(C)CNC(=O)C(N)Oc1ccccc1   C=C(C)CNC(=[OH+])C(N)Oc1ccccc1   929
acetamido    CC(=O)NCNC(=O)C(N)Oc1ccccc1  CC(=O)NCNC(=[OH+])C(N)Oc1ccccc1  924
H            CNC(=O)C(N)Oc1ccccc1         CNC(=[OH+])C(N)Oc1ccccc1         923
carbamoyl    NC(=O)CNC(=O)C(N)Oc1ccccc1   NC(=O)CNC(=[OH+])C(N)Oc1ccccc1   933
cyclobutyl   NC(Oc1ccccc1)C(=O)NCC1CCC1   NC(Oc1ccccc1)C(=[OH+])NCC1CCC1   927
methyl       CCNC(=O)C(N)Oc1ccccc1        CCNC(=[OH+])C(N)Oc1ccccc1        934